**Calculated conformers (isolated molecules, atoms numbered as in the SMILES, hydrogens last, ±0.004 eV)**

**N#CCC1=CCC[C@H]1CCl**

conformer: shape | energy above the lowest (eV)
1: C2-C3-C4-C5 125°; C7-C8-C9-Cl10 64° | 0.000
2: C2-C3-C4-C5 0°; C7-C8-C9-Cl10 -168° | 0.034
3: C2-C3-C4-C5 6°; C7-C8-C9-Cl10 -177° | 0.043
4: C2-C3-C4-C5 1°; C7-C8-C9-Cl10 -70° | 0.044
5: C2-C3-C4-C5 124°; C7-C8-C9-Cl10 -62° | 0.064

**ON/C(=N/c1cccc2nnoc12)n1ncnn1**

1: H19-O1-N2-C3 10°; O1-N2-C3-N4 -17°; C3-N4-C5-C6 138°; N2-C3-N14-N15 144°; hydrogen bond O1-H···N4 1.98 Å | 0.000
2: H19-O1-N2-C3 -104°; O1-N2-C3-N4 -136°; C3-N4-C5-C6 -141°; N2-C3-N14-N15 -153° | 0.025
3: H19-O1-N2-C3 -4°; O1-N2-C3-N4 10°; C3-N4-C5-C6 140°; N2-C3-N14-N15 -14°; hydrogen bond O1-H···N4 1.95 Å | 0.051
4: H19-O1-N2-C3 9°; O1-N2-C3-N4 -13°; C3-N4-C5-C6 -119°; N2-C3-N14-N15 166°; hydrogen bond O1-H···N4 1.96 Å | 0.068